Electron affinities of radicals, calculated (isolated molecules, 298.15 K, ±2 kJ/mol)

radical: anion, electron affinity (kJ/mol)
CC(C[NH])P(C)C: CC(C[NH-])P(C)C, 98
C=CCN(C)C(=O)[CH]CO: C=CCN(C)C(=O)[CH-]CO, 185
[CH2]C(=O)OC1CCCC(N(C)C)O1: [CH2-]C(=O)OC1CCCC(N(C)C)O1, 188
[CH2]C(=O)Nc1ccc(OC(C)=O)cn1: [CH2-]C(=O)Nc1ccc(OC(C)=O)cn1, 206
C#Cc1ccc(C([CH2])=O)[nH]1: C#Cc1ccc(C([CH2-])=O)[nH]1, 219
CC(=O)OCOC(=O)[C](O)C(N)=O: CC(=O)OCOC(=O)[C-](O)C(N)=O, 220
C=CCN(C)C(=O)CC[O]: C=CCN(C)C(=O)CC[O-], 223
[CH2]C(=O)Oc1ccc(NC(C)=O)nc1: [CH2-]C(=O)Oc1ccc(NC(C)=O)nc1, 228
[CH2]C(=O)OCOC(=O)C(O)C(N)=O: [CH2-]C(=O)OCOC(=O)C(O)C(N)=O, 242
CN(C)CC([O])=CC(F)(F)F: CN(C)CC([O-])=CC(F)(F)F, 268
[CH2]C(=O)CC(=O)Nc1cccc(F)c1: [CH2-]C(=O)CC(=O)Nc1cccc(F)c1, 278
C#CC1=CC=C(C(C)=O)[N]1: C#Cc1ccc(C(C)=O)[n-]1, 292
CC(=O)[N]c1ccc(OC(C)=O)cn1: CC(=O)[N-]c1ccc(OC(C)=O)cn1, 293
COC(=O)c1cccc(C(=O)[N]CC(C)(C)C)c1: COC(=O)c1cccc(C(=O)[N-]CC(C)(C)C)c1, 303
CC(=O)OCOC(=O)C([O])C(N)=O: CC(=O)OCOC(=O)C([O-])C(N)=O, 307
CC(=O)[CH]C(=O)Nc1cccc(F)c1: CC(=O)[CH-]C(=O)Nc1cccc(F)c1, 309
CC(=O)CC(=O)[N]c1cccc(F)c1: CC(=O)CC(=O)[N-]c1cccc(F)c1, 313
CC(=O)OCOC(=O)C(O)C([NH])=O: CC(=O)OCOC(=O)C(O)C([NH-])=O, 361